## Enthalpies of isomers, calculated (gas phase, 298.15 K)

### C8H7BrFNO2 (±0.6 kcal/mol)

isomer	relative enthalpy (kcal/mol)
O=C(O)[C@H](NBr)c1ccc(F)cc1	0.0
O=[N+]([O-])c1ccc(C[C@H](F)Br)cc1	50.2
O=[N+]([O-])C[C@H](Br)c1ccc(F)cc1	50.4

### C8H14N2O3S (±0.2 kcal/mol)

isomer	relative enthalpy (kcal/mol)
CC(=O)N[C@@]1(S)CC[C@H]([N+](=O)[O-])CC1	0.0
CC(=O)N[C@@]1(S)CC[C@@H]([N+](=O)[O-])CC1	4.2